Enthalpies of isomers of C12H20N2O2S2, computed (isolated molecules, 298.15 K, machine-learned potential, ±0.3 kcal/mol)

isomer                                      relative enthalpy (kcal/mol)
O=C(NC1CCC1)N[C@@H]1SCSC[C@@H]2CCO[C@H]21   1.0
O=C(NC1CCC1)N[C@@H]1SCSC[C@H]2CCO[C@@H]21   0.0
O=C(NC1CCC1)N[C@@H]1SCSC[C@@H]2CCO[C@@H]21  1.2
O=C(NC1CCC1)N[C@@H]1SCSC[C@H]2CCO[C@H]21    1.7